Relaxed molecules: computed positions (Å); atoms in the order of the SMILES, hydrogens last

CC(=O)OC/C(CCl)=N\O

atom  x (Å)   y (Å)   z (Å)
C1    -1.397  1.174   -2.325
C2    -0.280  0.625   -1.493
O3    0.543   -0.177  -1.852
O4    -0.316  1.135   -0.245
C5    0.742   0.709   0.614
C6    0.543   -0.689  1.129
C7    -0.739  -1.425  0.948
Cl8   -2.052  -0.639  1.879
N9    1.442   -1.313  1.787
O10   2.593   -0.527  1.923
H11   -1.345  0.755   -3.323
H12   -2.349  0.924   -1.860
H13   -1.327  2.258   -2.366
H14   0.742   1.412   1.444
H15   1.696   0.767   0.097
H16   -1.055  -1.445  -0.089
H17   -0.628  -2.435  1.326
H18   3.183   -1.107  2.408

C=C(C)C[C@@](N)(C#N)c1ccc(C)cc1

atom  x (Å)   y (Å)   z (Å)
C1    1.320   3.500   -1.232
C2    1.848   2.320   -0.892
C3    3.261   1.949   -1.240
C4    1.043   1.318   -0.104
C5    0.226   0.315   -0.960
N6    -0.715  1.069   -1.779
C7    1.150   -0.483  -1.804
N8    1.854   -1.087  -2.494
C9    -0.536  -0.615  -0.024
C10   -0.087  -1.896  0.274
C11   -0.778  -2.690  1.186
C12   -1.927  -2.228  1.819
C13   -2.680  -3.083  2.797
C14   -2.370  -0.939  1.512
C15   -1.689  -0.141  0.606
H16   1.891   4.225   -1.796
H17   0.313   3.767   -0.943
H18   3.745   2.745   -1.802
H19   3.834   1.773   -0.327
H20   3.305   1.033   -1.826
H21   1.692   0.740   0.556
H22   0.306   1.831   0.513
H23   -0.209  1.725   -2.363
H24   -1.234  0.442   -2.381
H25   0.798   -2.288  -0.209
H26   -0.417  -3.687  1.400
H27   -3.688  -3.288  2.438
H28   -2.176  -4.035  2.954
H29   -2.770  -2.584  3.762
H30   -3.263  -0.556  1.990
H31   -2.051  0.849   0.369

COC[C@@H]([SiH3])CN

atom  x (Å)   y (Å)   z (Å)
C1    -1.694  0.698   -2.115
O2    -0.760  0.036   -1.294
C3    -0.912  0.393   0.068
C4    0.153   -0.346  0.856
Si5   0.156   -2.177  0.409
C6    1.536   0.269   0.651
N7    1.585   1.628   1.195
H8    -1.572  1.784   -2.052
H9    -1.517  0.375   -3.136
H10   -2.719  0.444   -1.828
H11   -0.798  1.476   0.187
H12   -1.914  0.108   0.413
H13   -0.102  -0.276  1.920
H14   0.909   -2.431  -0.832
H15   -1.229  -2.672  0.272
H16   0.814   -2.931  1.500
H17   1.734   0.329   -0.419
H18   2.300   -0.390  1.083
H19   1.588   1.596   2.206
H20   2.442   2.089   0.917

O=C1NC(=O)[C@@H](c2cccs2)[C@@H]1CCO

atom  x (Å)   y (Å)   z (Å)
O1    0.020   -3.328  0.130
C2    0.135   -2.204  0.562
N3    0.564   -1.906  1.836
C4    0.575   -0.553  2.144
O5    0.973   -0.079  3.172
C6    -0.057  0.167   0.952
C7    0.586   1.469   0.615
C8    0.065   2.721   0.783
C9    0.961   3.751   0.388
C10   2.147   3.259   -0.071
S11   2.183   1.549   -0.026
C12   -0.091  -0.889  -0.167
C13   -1.335  -0.797  -1.047
C14   -1.324  -1.662  -2.303
O15   -1.666  -3.009  -2.077
H16   0.855   -2.616  2.490
H17   -1.085  0.382   1.263
H18   -0.922  2.894   1.184
H19   0.735   4.805   0.440
H20   3.001   3.805   -0.435
H21   0.794   -0.761  -0.800
H22   -1.415  0.249   -1.353
H23   -2.226  -1.034  -0.461
H24   -0.348  -1.575  -2.795
H25   -2.070  -1.277  -2.996
H26   -1.048  -3.363  -1.426

CCC(=O)c1ccncc1

atom  x (Å)   y (Å)   z (Å)
C1    -2.713  1.338   1.091
C2    -1.245  1.137   0.767
C3    -0.984  -0.158  0.034
O4    -1.884  -0.915  -0.260
C5    0.432   -0.498  -0.332
C6    1.511   0.333   -0.048
C7    2.786   -0.074  -0.428
N8    3.042   -1.223  -1.053
C9    1.997   -2.014  -1.320
C10   0.688   -1.700  -0.986
H11   -3.086  0.529   1.714
H12   -3.310  1.349   0.182
H13   -2.861  2.280   1.616
H14   -0.635  1.140   1.675
H15   -0.861  1.955   0.151
H16   1.382   1.278   0.458
H17   3.643   0.553   -0.216
H18   2.224   -2.944  -1.825
H19   -0.129  -2.367  -1.220

C[Si](C)(C)/C=C/C=C\C=O

atom  x (Å)   y (Å)   z (Å)
C1    2.652   1.634   0.927
Si2   1.292   0.947   -0.148
C3    2.010   -0.106  -1.512
C4    0.283   2.331   -0.890
C5    0.177   -0.116  0.919
C6    -0.913  -0.758  0.454
C7    -1.761  -1.576  1.304
C8    -2.866  -2.259  0.940
C9    -3.420  -2.297  -0.415
O10   -4.421  -2.925  -0.698
H11   3.330   2.259   0.345
H12   2.245   2.246   1.733
H13   3.241   0.835   1.378
H14   1.221   -0.534  -2.133
H15   2.660   0.484   -2.160
H16   2.596   -0.931  -1.107
H17   -0.528  1.939   -1.505
H18   -0.160  2.955   -0.114
H19   0.903   2.968   -1.523
H20   0.395   -0.239  1.979
H21   -1.176  -0.671  -0.594
H22   -1.454  -1.627  2.342
H23   -3.415  -2.835  1.673
H24   -2.893  -1.725  -1.194